Isomers, calculated (gas phase, 298.15 K, ±1.2 kJ/mol):

C15H23N5O3S:

isomer: enthalpy above the lowest of these (kJ/mol)
- NS(=O)(=O)[C@@H]1CCNC[C@@H](NC(=O)c2cccnn2)[C@H]2CCC[C@H]21: 23
- NS(=O)(=O)[C@@H]1CCNC[C@H](NC(=O)c2cccnn2)[C@@H]2CCC[C@@H]21: 13
- NS(=O)(=O)[C@@H]1CCNC[C@H](NC(=O)c2cccnn2)[C@@H]2CCC[C@H]21: 4
- NS(=O)(=O)[C@@H]1CCNC[C@@H](NC(=O)c2cccnn2)[C@H]2CCC[C@@H]21: 0

C16H26N2O2S:

- CC(C)(C)[C@@H]1CCCC[C@H]1Nc1ccc(S(C)(=O)=O)cn1: 4
- CC(C)(C)[C@@H]1CCCC[C@@H]1Nc1ccc(S(C)(=O)=O)cn1: 0

C10H9NO3:

- O=[N+]([O-])c1ccc(/C=C\C=C/O)cc1: 11
- O=[N+]([O-])c1ccc(/C=C\C=C\O)cc1: 9
- O=[N+]([O-])c1ccc(/C=C/C=C\O)cc1: 1
- O=[N+]([O-])c1ccc(/C=C/C=C/O)cc1: 0

C14H19F:

- CC[C@H]1CC[C@@H](c2ccc(F)cc2)CC1: 11
- CC[C@H]1CC[C@H](c2ccc(F)cc2)CC1: 0

C9H12O2:

- C#C[C@@H]1CC[C@H](OC(C)=O)C1: 2
- C#C[C@@H]1CC[C@@H](OC(C)=O)C1: 0

C18H23FO4:

- CO[C@@](O)(c1ccccc1)[C@]1(F)C[C@@H]2[C@@H](C1)[C@@H](C)C[C@@H]2C(=O)O: 37
- CO[C@@](O)(c1ccccc1)[C@]1(F)C[C@@H]2[C@@H](C1)[C@H](C(=O)O)C[C@H]2C: 33
- CO[C@@](O)(c1ccccc1)[C@@]1(F)C[C@@H]2[C@@H](C1)[C@@H](C(=O)O)C[C@H]2C: 33
- CO[C@@](O)(c1ccccc1)[C@@]1(F)C[C@@H]2[C@H](C1)[C@@H](C(=O)O)C[C@@H]2C: 0

C11H9N3:

- C(=C/c1ncccn1)/c1cccnc1: 23
- C(=C\c1ncccn1)/c1cccnc1: 0

C14H22N4OS:

- C(C[C@@H]1CNc2nnsc21)C[C@]12COCC[C@@H]1CCN2: 26
- C(C[C@@H]1CNc2nnsc21)C[C@@]12COCC[C@H]1CCN2: 23
- C(C[C@@H]1CNc2nnsc21)C[C@@]12COCC[C@@H]1CCN2: 6
- C(C[C@@H]1CNc2nnsc21)C[C@]12COCC[C@H]1CCN2: 0